## Conformers (calculated, gas phase, atoms numbered as in the SMILES, hydrogens last, ±0.4 kJ/mol)

### C[C@H]1CC[C@H](CC(=O)O)CC1

conformer: shape | energy above the lowest (kJ/mol)
1: C4-C5-C6-C7 69°; C5-C6-C7-O8 19°; C6-C7-O9-H23 -178°; C1 on C2 equatorial; C6 on C5 equatorial | 0.00
2: C4-C5-C6-C7 -63°; C5-C6-C7-O8 0°; C6-C7-O9-H23 180°; C1 on C2 equatorial; C6 on C5 equatorial | 5.29
3: C4-C5-C6-C7 70°; C5-C6-C7-O8 13°; C6-C7-O9-H23 2°; C1 on C2 equatorial; C6 on C5 equatorial | 19.85
4: C4-C5-C6-C7 -63°; C5-C6-C7-O8 87°; C6-C7-O9-H23 0°; C1 on C2 equatorial; C6 on C5 equatorial | 25.58
5: C4-C5-C6-C7 166°; C5-C6-C7-O8 -9°; C6-C7-O9-H23 179° | 27.39

### C=C/C=C\[C@@H](C=O)B(O)O

1: C1-C2-C3-C4 -178°; C3-C4-C5-C6 152°; C4-C5-C6-O7 59°; C4-C5-B8-O9 97°; C5-B8-O9-H18 -175°; hydrogen bond O10-H···O7 2.06 Å | 0.00
2: C1-C2-C3-C4 179°; C3-C4-C5-C6 154°; C4-C5-C6-O7 -178°; C4-C5-B8-O9 19°; C5-B8-O9-H18 -4°; hydrogen bond O10-H···O7 2.00 Å | 1.32
3: C1-C2-C3-C4 176°; C3-C4-C5-C6 149°; C4-C5-C6-O7 -134°; C4-C5-B8-O9 34°; C5-B8-O9-H18 -5° | 9.38
4: C1-C2-C3-C4 -180°; C3-C4-C5-C6 152°; C4-C5-C6-O7 -141°; C4-C5-B8-O9 -80°; C5-B8-O9-H18 177° | 23.17